## Computed reaction energies (isolated molecules, 298.15 K, machine-learned potential, ±3 kJ/mol)

| reaction | ΔH (kJ/mol) |
| --- | --- |
| CC(CN)CC[N+](=O)[O-] + ClCl → CC(Cl)(CN)CC[N+](=O)[O-] + Cl | -140 |
| CC(CN)CC[N+](=O)[O-] + ClCl → CC(CC[N+](=O)[O-])C(N)Cl + Cl | -142 |
| CC(CN)CC[N+](=O)[O-] + 3 [H][H] → CC(CN)CCN + 2 O | -421 |
| CC(CN)CC[N+](=O)[O-] + C → CC + NCCCC[N+](=O)[O-] | 17 |
| CC(CN)CC[N+](=O)[O-] + C → CCCC[N+](=O)[O-] + CCN | 20 |
| CC(CO)CCC(C)(C)C → C=C(C)CCC(C)(C)C + O | 26 |
| CC(CO)CCC(C)(C)C + ClCl → CC(CO)CCC(C)(C)CCl + Cl | -124 |
| CC(CO)CCC(C)(C)C → CC(C=O)CCC(C)(C)C + [H][H] | 68 |
| CC(CO)CCC(C)(C)C + C → CC(C)C + CCCC(C)CO | 18 |
| CC(CO)CCC(C)(C)C + ClCl → CC(C)(C)CCC(CO)CCl + Cl | -121 |
| CC(CO)CCC(C)(C)C + C → CC(C)(C)C + CCC(C)CO | 6 |
| CC(CO)CCC(F)(F)F + ClCl → CC(CCC(F)(F)F)C(O)Cl + Cl | -144 |
| CC(CO)CCC(F)(F)F → C=C(C)CCC(F)(F)F + O | 26 |
| CC(CO)CCC(F)(F)F + C → CC(F)(F)F + CCC(C)CO | 10 |
| CC(CO)CCC(F)(F)F + C → CCCCC(F)(F)F + CCO | 15 |
| CC(CO)CCC(F)(F)F + ClCl → CC(Cl)(CO)CCC(F)(F)F + Cl | -143 |
| CC(CO)CCC(F)(F)F → CC(C=O)CCC(F)(F)F + [H][H] | 70 |
| CC(CO)CCCN → C=C(C)CCCN + O | 25 |
| CC(CO)CCCN + C → CCC(C)CO + CCN | 12 |
| CC(CO)CCCN + C → CCCCCN + CCO | 17 |
| CC(CO)CCCN + ClCl → CC(CO)C(Cl)CCN + Cl | -131 |
| CC(CO)CCCN + ClCl → CC(Cl)(CO)CCCN + Cl | -146 |
| CC(CO)CCCN → CC(C=O)CCCN + [H][H] | 69 |